**Conformers, computed (isolated molecules, atoms numbered as in the SMILES, hydrogens last, from a machine-learned potential, ±0.4 kJ/mol)**

C=CC[C@@H]1CC[C@@H](C=C)C1

conformer: shape, ΔE (kJ/mol)
1: C1-C2-C3-C4 119°; C2-C3-C4-C5 -65°; C6-C7-C8-C9 -118°, 0.0
2: C1-C2-C3-C4 -118°; C2-C3-C4-C5 -178°; C6-C7-C8-C9 -119°, 0.2
3: C1-C2-C3-C4 117°; C2-C3-C4-C5 -180°; C6-C7-C8-C9 -119°, 0.7
4: C1-C2-C3-C4 -119°; C2-C3-C4-C5 179°; C6-C7-C8-C9 -122°, 1.1
5: C1-C2-C3-C4 119°; C2-C3-C4-C5 -69°; C6-C7-C8-C9 -122°, 1.2

C=CC[C@@H]1CC[C@H](C=C)C1

1: C1-C2-C3-C4 118°; C2-C3-C4-C5 -64°; C6-C7-C8-C9 122°, 0.0
2: C1-C2-C3-C4 -120°; C2-C3-C4-C5 -177°; C6-C7-C8-C9 121°, 0.0
3: C1-C2-C3-C4 -116°; C2-C3-C4-C5 -61°; C6-C7-C8-C9 122°, 0.7
4: C1-C2-C3-C4 115°; C2-C3-C4-C5 -178°; C6-C7-C8-C9 121°, 0.9
5: C1-C2-C3-C4 -117°; C2-C3-C4-C5 -177°; C6-C7-C8-C9 -124°, 2.9

CN(c1cc(/C=N/O)ccc1CO)c1nc(O/C=N/O)ccc1O

1: C1-N2-C3-C4 79°; C4-C5-C6-N7 179°; C6-N7-O8-H30 180°; C10-C11-C12-O13 -124°; C11-C12-O13-H35 -95°; hydrogen bond O13-H···N15 2.05 Å, 0.0
2: C1-N2-C3-C4 91°; C4-C5-C6-N7 1°; C6-N7-O8-H30 180°; C10-C11-C12-O13 92°; C11-C12-O13-H35 47°, 0.1
3: C1-N2-C3-C4 78°; C4-C5-C6-N7 179°; C6-N7-O8-H30 180°; C10-C11-C12-O13 -128°; C11-C12-O13-H35 -72°, 2.7
4: C1-N2-C3-C4 90°; C4-C5-C6-N7 -1°; C6-N7-O8-H30 179°; C10-C11-C12-O13 93°; C11-C12-O13-H35 47°, 8.2

CN(c1cc(/C=N\O)ccc1CO)c1nc(O/C=N/O)ccc1O

1: C1-N2-C3-C4 -83°; C4-C5-C6-N7 4°; C6-N7-O8-H30 180°; C10-C11-C12-O13 -133°; C11-C12-O13-H35 -69°; hydrogen bond O24-H···O13 1.91 Å, 0.0
2: C1-N2-C3-C4 -90°; C4-C5-C6-N7 180°; C6-N7-O8-H30 -180°; C10-C11-C12-O13 -102°; C11-C12-O13-H35 66°; hydrogen bond O24-H···O13 1.90 Å, 7.1
3: C1-N2-C3-C4 89°; C4-C5-C6-N7 3°; C6-N7-O8-H30 180°; C10-C11-C12-O13 87°; C11-C12-O13-H35 59°, 9.8
4: C1-N2-C3-C4 80°; C4-C5-C6-N7 180°; C6-N7-O8-H30 180°; C10-C11-C12-O13 -122°; C11-C12-O13-H35 -124°; hydrogen bond O13-H···N19 2.00 Å, 14.0
5: C1-N2-C3-C4 92°; C4-C5-C6-N7 -179°; C6-N7-O8-H30 -180°; C10-C11-C12-O13 4°; C11-C12-O13-H35 177°, 15.1

CSc1cccc2cc(C(=O)O)[nH]c12

1: C1-S2-C3-C4 -98°; C8-C9-C10-O11 180°; C9-C10-O12-H22 -180°, 0.0
2: C1-S2-C3-C4 98°; C8-C9-C10-O11 0°; C9-C10-O12-H22 -180°, 4.7
3: C1-S2-C3-C4 100°; C8-C9-C10-O11 179°; C9-C10-O12-H22 0°, 18.7

C=C[C@@H](N/C=C/c1ccc(C#N)cc1)[S@@](C)=O

1: C1-C2-C3-N4 130°; C2-C3-N4-C5 -71°; C3-N4-C5-C6 -10°; C5-C6-C7-C8 -166°; C2-C3-S15-C16 166°; hydrogen bond N4-H···O17 2.17 Å, 0.0
2: C1-C2-C3-N4 143°; C2-C3-N4-C5 -76°; C3-N4-C5-C6 13°; C5-C6-C7-C8 -14°; C2-C3-S15-C16 87°; hydrogen bond N4-H···O17 2.12 Å, 0.0
3: C1-C2-C3-N4 132°; C2-C3-N4-C5 -61°; C3-N4-C5-C6 -148°; C5-C6-C7-C8 -164°; C2-C3-S15-C16 81°; hydrogen bond N4-H···O17 2.25 Å, 3.2
4: C1-C2-C3-N4 13°; C2-C3-N4-C5 -162°; C3-N4-C5-C6 3°; C5-C6-C7-C8 -17°; C2-C3-S15-C16 -61°, 5.4